**Deprotonation enthalpies (calculated, gas phase, 298.15 K, from a machine-learned potential, ±0.03 eV)**

C#CCC(=O)C(=CC=C)CCl:

| ion formed | atom | deprotonation enthalpy (eV) |
| --- | --- | --- |
| C#C[CH-]C(=O)C(=CC=C)CCl | C | 14.862 |
| [C-]#CCC(=O)C(=CC=C)CCl | C | 15.977 |

C#CCC(=O)C(=CC=C)c1ccc(C#N)cc1:

| ion formed | atom | deprotonation enthalpy (eV) |
| --- | --- | --- |
| C#C[CH-]C(=O)C(=CC=C)c1ccc(C#N)cc1 | C | 14.519 |
| [C-]#CCC(=O)C(=CC=C)c1ccc(C#N)cc1 | C | 15.780 |